# Electron affinities of radicals (calculated, isolated molecules, 298.15 K, machine-learned potential, ±0.6 kcal/mol)

radical	anion	electron affinity (kcal/mol)
C#Cc1cc(S([CH2])(=O)=O)c[nH]1	C#Cc1cc(S([CH2-])(=O)=O)c[nH]1	51.2
C#Cc1cc(S([CH2])(=O)=O)c(Nc2ccc(C)cc2)s1	C#Cc1cc(S([CH2-])(=O)=O)c(Nc2ccc(C)cc2)s1	60.4
C#Cc1cc(OB(O)O)cnc1[N]C(=O)CC	C#Cc1cc(OB(O)O)cnc1[N-]C(=O)CC	63.1
C#Cc1cc(S(C)(=O)=O)c([N]c2ccc(C)cc2)s1	C#Cc1cc(S(C)(=O)=O)c([N-]c2ccc(C)cc2)s1	65.2
[C]#Cc1cc(OC)co1	[C-]#Cc1cc(OC)co1	70.3
C#Cc1cc([S])cc(S(N)(=O)=O)c1	C#Cc1cc([S-])cc(S(N)(=O)=O)c1	70.8
[C]#Cc1cc(S(C)(=O)=O)c(Nc2ccc(C)cc2)s1	[C-]#Cc1cc(S(C)(=O)=O)c(Nc2ccc(C)cc2)s1	73.4
C#CC1=CC(S(C)(=O)=O)=C[N]1	C#Cc1cc(S(C)(=O)=O)c[n-]1	78.4
[C]#Cc1cc(S(C)(=O)=O)c[nH]1	[C-]#Cc1cc(S(C)(=O)=O)c[nH]1	79.1
C#Cc1cc(S)cc(S([NH])(=O)=O)c1	C#Cc1cc(S)cc(S([NH-])(=O)=O)c1	83.8
[C]#Cc1cc(OB(O)O)cnc1NC(=O)CC	[C-]#Cc1cc(OB(O)O)cnc1NC(=O)CC	84.5
[C]#Cc1cc(S)cc(S(N)(=O)=O)c1	[C-]#Cc1cc(S)cc(S(N)(=O)=O)c1	86.3
[C]#Cc1cc(S(N)(=O)=O)cc2cncnc12	[C-]#Cc1cc(S(N)(=O)=O)cc2cncnc12	86.7
C#Cc1cc(S([NH])(=O)=O)cc2cncnc12	C#Cc1cc(S([NH-])(=O)=O)cc2cncnc12	88.6
C#Cc1cc(OB([O])O)cnc1NC(=O)CC	C#Cc1cc(OB([O-])O)cnc1NC(=O)CC	89.5